Calculated forces (meV/Å, ±9) and positions (Å), distorted molecules. Atoms in the order of the SMILES, hydrogens last

OCOCc1ccccc1

Energy above the relaxed shape: 1155 meV

20
forces, positions
O 446 377 2178 1.053 -2.290 2.062
C 672 614 -538 1.669 -1.214 1.428
O -2272 -22 522 1.276 0.056 1.879
C 3279 -1241 -4914 -0.194 0.308 1.682
C -1805 -2105 5278 -0.386 0.465 0.046
C 192 467 283 0.320 1.419 -0.620
C 1274 1125 -4380 0.000 1.559 -1.919
C 1366 2323 -88 -0.924 0.733 -2.620
C -840 -2008 1763 -1.629 -0.132 -1.888
C 1857 2516 -2637 -1.393 -0.337 -0.502
H -438 -460 -1255 1.271 -2.168 3.024
H 712 336 101 1.349 -1.379 0.386
H -999 -643 -610 2.777 -1.135 1.623
H -493 -910 627 -0.803 -0.485 2.013
H -478 2208 1357 -0.381 1.212 2.113
H -66 -180 91 1.065 2.045 -0.148
H -988 -759 1132 0.616 2.257 -2.582
H 59 -101 366 -1.081 0.880 -3.688
H -760 -484 -589 -2.329 -0.783 -2.337
H -717 -1052 1315 -1.916 -1.103 -0.043

Cc1ccc([C@H](O)CC(=O)C[C@@H]2CO2)cc1

Energy above the relaxed shape: 378 meV

32
forces, positions
C -29 -3 -18 2.616 -4.218 -1.695
C -3 -12 -18 1.568 -3.207 -1.324
C 21 -12 24 1.562 -2.622 -0.056
C -1 3 -16 0.592 -1.697 0.298
C -15 27 15 -0.401 -1.325 -0.609
C 1 -15 3 -1.415 -0.282 -0.215
O -5 2 6 -2.469 -0.276 -1.157
C -6 1 7 -0.760 1.094 -0.130
C -1 -15 -12 -1.702 2.173 0.339
O 14 3 2 -2.905 2.011 0.408
C 35 -8 -6 -1.072 3.475 0.786
C 42 -42 -43 -0.704 3.360 2.243
C -195 -1470 -6279 0.504 3.978 2.782
O -62 -79 -26 0.455 2.570 2.530
C 25 -23 -27 -0.407 -1.905 -1.871
C -2 37 51 0.569 -2.838 -2.219
H 8 2 -1 3.614 -3.852 -1.460
H 6 -1 23 2.579 -4.445 -2.760
H -1 2 -4 2.471 -5.150 -1.148
H -5 8 -7 2.325 -2.899 0.662
H -1 -3 15 0.607 -1.258 1.288
H 4 9 -8 -1.807 -0.536 0.777
H 10 -4 -4 -3.103 0.371 -0.828
H -5 2 6 -0.385 1.378 -1.119
H -8 0 -3 0.104 1.084 0.539
H -10 6 -1 -1.796 4.277 0.653
H -24 -1 15 -0.171 3.684 0.207
H 11 6 1 -1.533 3.178 2.917
H 236 1629 6424 0.539 4.218 3.702
H -34 -35 -78 1.148 4.537 2.115
H -10 -2 -1 -1.179 -1.630 -2.574
H 1 -14 -37 0.550 -3.282 -3.205

CCC(=O)OC(=O)CCl

Energy above the relaxed shape: 613 meV

16
forces, positions
C -378 297 2190 2.206 -0.501 1.301
C 1478 1377 -578 1.379 -0.787 0.084
C -315 1003 99 -0.047 -0.428 0.251
O -82 -416 -170 -0.514 0.119 1.217
O 197 -573 95 -0.755 -0.691 -0.881
C 3892 440 799 -2.027 -0.148 -1.126
O -3044 -1878 -1375 -2.803 -0.837 -1.622
C -3102 1507 2306 -2.098 1.276 -0.859
Cl 112 77 4 -0.736 2.254 -1.304
H 802 -571 -672 3.248 -0.691 1.213
H 13 215 -340 1.874 -1.098 2.168
H -584 -280 -451 2.206 0.543 1.658
H -812 -421 186 1.828 -0.156 -0.721
H -138 -924 -263 1.508 -1.789 -0.247
H 670 157 -765 -3.059 1.626 -1.260
H 1290 -12 -1065 -2.404 1.366 0.240

N[C@H]([SiH3])C(=O)NCc1ccc(C(F)(F)F)cc1

Energy above the relaxed shape: 1489 meV

30
forces, positions
N -1237 671 278 2.575 2.083 -2.018
C -896 -747 36 2.703 1.928 -0.573
Si -540 1104 676 3.317 0.159 -0.191
C -2658 373 -401 1.392 2.021 0.188
O 673 -228 -856 1.286 2.138 1.408
N 1212 397 2319 0.235 1.956 -0.627
C 1731 -140 3538 -1.127 1.834 -0.106
C 1554 3354 1093 -1.486 0.369 0.204
C -1185 -2760 -1673 -2.270 -0.222 -0.672
C 1331 4810 274 -2.538 -1.632 -0.464
C 602 -2336 3304 -2.067 -2.201 0.617
C 1613 221 -1778 -2.446 -3.659 0.965
F 901 705 1466 -3.027 -4.309 -0.113
F -152 -233 429 -3.283 -3.742 1.968
F -1745 448 -368 -1.279 -4.341 1.301
C -442 -5543 1427 -1.284 -1.482 1.593
C 286 3877 -2059 -0.975 -0.245 1.394
H 434 -878 151 2.409 3.066 -2.287
H 619 46 -724 3.393 1.715 -2.440
H 776 637 796 3.348 2.658 -0.159
H -450 -502 -292 2.209 -0.744 -0.347
H 255 -43 477 3.761 0.106 1.183
H 894 -416 -839 4.399 -0.053 -1.080
H 139 -379 -1678 0.428 1.817 -1.571
H -659 407 -752 -1.817 2.285 -0.766
H -21 -801 -1988 -1.132 2.405 0.919
H 15 -426 619 -2.598 0.299 -1.586
H -2763 -2545 -3066 -3.136 -2.068 -1.105
H -596 749 -1009 -0.883 -2.066 2.471
H 312 179 603 -0.331 0.354 1.993

NCC(=O)/C=C\[C@H]1CO1

Energy above the relaxed shape: 289 meV

18
forces, positions
N -1387 922 2249 2.252 2.399 1.280
C 82 -2056 -34 0.923 2.284 0.748
C -875 691 111 0.530 0.816 0.412
O 1040 -582 272 1.249 -0.119 0.634
C 743 1983 631 -0.831 0.617 -0.143
C -89 -2831 -907 -1.284 -0.455 -0.726
C -1356 1126 601 -0.539 -1.752 -0.932
C 1436 -534 -1024 -1.258 -2.998 -0.634
O -252 -612 171 -1.032 -2.522 -1.999
H 1428 -753 -1713 2.930 2.070 0.678
H -262 329 -419 2.361 1.832 2.125
H 71 728 -510 0.803 2.802 -0.180
H 96 316 195 0.152 2.628 1.431
H -369 453 98 -1.465 1.478 -0.116
H -87 170 -52 -2.295 -0.505 -1.110
H 974 -97 68 0.507 -1.712 -0.811
H -717 76 359 -2.280 -2.983 -0.357
H -475 671 -99 -0.668 -3.899 -0.382

O=C(Cc1ccc(F)cc1)OO

Energy above the relaxed shape: 2487 meV

19
forces, positions
O 1282 -919 -296 -2.279 1.149 1.201
C -3949 3633 2294 -2.015 0.543 0.163
C -5828 -4821 -1295 -1.400 -0.693 -0.097
C 9518 602 782 -0.069 -0.571 0.006
C -1875 -1762 -4992 0.797 -0.524 -1.110
C 1964 662 4445 2.160 -0.415 -1.190
C -3001 -294 -7360 2.832 -0.289 0.223
F 1972 165 1219 4.102 -0.096 0.112
C 1491 567 3725 2.027 -0.297 1.271
C -2323 -243 642 0.653 -0.413 1.192
O 258 -182 -1899 -2.539 1.016 -0.952
O -124 927 2178 -3.185 2.252 -0.808
H 894 540 1178 -1.781 -1.036 -1.121
H 201 1161 -316 -1.795 -1.515 0.576
H 1314 1171 2470 0.244 -0.825 -2.163
H -1281 -355 551 2.877 -0.317 -2.039
H -781 -243 -985 2.521 -0.147 2.272
H 346 -58 -390 0.086 -0.373 2.133
H -79 -552 -1951 -3.096 2.401 0.217